Bond lengths and angles (computed, gas phase, atoms numbered as in the SMILES, hydrogens last)

CC(C)(CC=O)[C@@]1(Cl)CCN[C@@H]([Si](C)(C)C)C1

bond: length (Å)
- C1-C2: 1.531
- C2-C3: 1.537
- C2-C4: 1.544
- C4-C5: 1.506
- C5=O6: 1.209
- C2-C7: 1.561
- C7-Cl8: 1.829
- C7-C9: 1.530
- C9-C10: 1.520
- C10-N11: 1.459
- N11-C12: 1.467
- C12-Si13: 1.890
- Si13-C14: 1.871
- Si13-C15: 1.867
- Si13-C16: 1.867
- C12-C17: 1.527
- C17-C7: 1.533

angle: value (degrees)
- C1-C2-C3: 107.2
- C1-C2-C4: 109.7
- C1-C2-C7: 112.3
- C3-C2-C4: 106.0
- C3-C2-C7: 109.9
- C4-C2-C7: 111.6
- C2-C4-C5: 118.2
- C4-C5-O6: 122.9
- C2-C7-Cl8: 107.9
- C2-C7-C9: 112.9
- C2-C7-C17: 112.7
- Cl8-C7-C9: 106.9
- Cl8-C7-C17: 106.4
- C9-C7-C17: 109.7

CS(=O)(=O)[C@@H](Sc1occc1[C@@H](C#N)NN)c1cc(F)nnn1

bond: length (Å)
- C1-S2: 1.761
- S2=O3: 1.433
- S2=O4: 1.435
- S2-C5: 1.814
- C5-S6: 1.820
- S6-C7: 1.732
- C7:O8: 1.367
- O8:C9: 1.359
- C9:C10: 1.354
- C10:C11: 1.430
- C11-C12: 1.494
- C12-C13: 1.475
- C13#N14: 1.156
- C12-N15: 1.464
- N15-N16: 1.421
- C5-C17: 1.497
- C17:C18: 1.379
- C18:C19: 1.380
- C19-F20: 1.317
- C19:N21: 1.315
- N21:N22: 1.327
- N22:N23: 1.312
- C11:C7: 1.363
- N23:C17: 1.343

angle: value (degrees)
- C1-S2-O3: 109.3
- C1-S2-O4: 108.2
- C1-S2-C5: 105.4
- O3-S2-O4: 120.0
- O3-S2-C5: 105.9
- O4-S2-C5: 106.9
- S2-C5-S6: 113.1
- S2-C5-C17: 110.4
- S6-C5-C17: 111.0
- C5-S6-C7: 99.4
- S6-C7-O8: 117.6
- S6-C7-C11: 132.2
- O8-C7-C11: 110.1
- C7-O8-C9: 106.5

CS(=O)(=O)[C@@H](Sc1occc1[C@H](C#N)NN)c1cc(F)nnn1

bond: length (Å)
- C1-S2: 1.757
- S2=O3: 1.435
- S2=O4: 1.436
- S2-C5: 1.815
- C5-S6: 1.818
- S6-C7: 1.735
- C7:O8: 1.371
- O8:C9: 1.357
- C9:C10: 1.352
- C10:C11: 1.432
- C11-C12: 1.498
- C12-C13: 1.481
- C13#N14: 1.157
- C12-N15: 1.456
- N15-N16: 1.427
- C5-C17: 1.497
- C17:C18: 1.379
- C18:C19: 1.379
- C19-F20: 1.318
- C19:N21: 1.315
- N21:N22: 1.327
- N22:N23: 1.313
- C11:C7: 1.365
- N23:C17: 1.342

angle: value (degrees)
- C1-S2-O3: 109.6
- C1-S2-O4: 108.9
- C1-S2-C5: 105.6
- O3-S2-O4: 119.4
- O3-S2-C5: 105.8
- O4-S2-C5: 106.7
- S2-C5-S6: 113.3
- S2-C5-C17: 110.3
- S6-C5-C17: 111.0
- C5-S6-C7: 99.1
- S6-C7-O8: 116.0
- S6-C7-C11: 134.2
- O8-C7-C11: 109.8
- C7-O8-C9: 106.9

Nc1ccc(C(=O)CC(F)F)cc1

bond: length (Å)
- N1-C2: 1.384
- C2:C3: 1.398
- C3:C4: 1.385
- C4:C5: 1.396
- C5-C6: 1.479
- C6=O7: 1.217
- C6-C8: 1.519
- C8-C9: 1.504
- C9-F10: 1.363
- C9-F11: 1.357
- C5:C12: 1.399
- C12:C13: 1.380
- C13:C2: 1.402

angle: value (degrees)
- N1-C2-C3: 120.6
- N1-C2-C13: 120.4
- C3-C2-C13: 118.9
- C2-C3-C4: 120.3
- C3-C4-C5: 120.9
- C4-C5-C6: 122.9
- C4-C5-C12: 118.5
- C6-C5-C12: 118.6
- C5-C6-O7: 121.7
- C5-C6-C8: 118.3
- O7-C6-C8: 120.0
- C6-C8-C9: 111.8
- C8-C9-F10: 109.2
- C8-C9-F11: 109.8

C=C[C@@H](OC/C=C\C(F)(F)F)C(=O)O

bond: length (Å)
- C1=C2: 1.329
- C2-C3: 1.503
- C3-O4: 1.418
- O4-C5: 1.425
- C5-C6: 1.499
- C6=C7: 1.331
- C7-C8: 1.499
- C8-F9: 1.342
- C8-F10: 1.334
- C8-F11: 1.340
- C3-C12: 1.530
- C12=O13: 1.197
- C12-O14: 1.337

angle: value (degrees)
- C1-C2-C3: 123.9
- C2-C3-O4: 113.0
- C2-C3-C12: 109.5
- O4-C3-C12: 108.5
- C3-O4-C5: 113.4
- O4-C5-C6: 110.5
- C5-C6-C7: 126.5
- C6-C7-C8: 123.7
- C7-C8-F9: 112.2
- C7-C8-F10: 110.7
- C7-C8-F11: 112.5
- F9-C8-F10: 107.3
- F9-C8-F11: 106.6
- F10-C8-F11: 107.4

C#CCCC(OC)OC

bond: length (Å)
- C1#C2: 1.206
- C2-C3: 1.463
- C3-C4: 1.530
- C4-C5: 1.515
- C5-O6: 1.405
- O6-C7: 1.417
- C5-O8: 1.402
- O8-C9: 1.416

angle: value (degrees)
- C1-C2-C3: 178.4
- C2-C3-C4: 112.5
- C3-C4-C5: 112.0
- C4-C5-O6: 113.6
- C4-C5-O8: 106.9
- O6-C5-O8: 112.2
- C5-O6-C7: 114.7
- C5-O8-C9: 112.6